Geometry, computed (gas phase, Å, at the energy minimum)

O=C(O)C/N=C\C=C/CCl, C6H8ClNO2:

18
O=C(O)C/N=C\C=C/CCl
H 0.400 -0.727 1.464
C -0.943 -2.146 -2.526
H 0.204 -0.388 -2.244
H -1.476 -0.258 -1.727
H 1.195 0.668 2.724
H -0.204 1.420 -0.721
C 1.067 1.720 2.503
C 0.122 -0.370 0.478
O -1.287 -2.080 -3.673
N -0.208 -1.273 -0.363
O -0.834 -3.299 -1.862
C 0.542 1.987 1.136
H 2.010 2.235 2.663
H 0.481 3.034 0.864
H -0.542 -3.062 -0.962
Cl -0.073 2.376 3.720
C -0.597 -0.905 -1.714
C 0.142 1.070 0.241

Rotational constants (GHz): 4.320, 0.312, 0.302

O=C(O)C/N=C\C=C\CCl, C6H8ClNO2:

18
O=C(O)C/N=C\C=C\CCl
H -2.848 2.988 0.299
N 0.414 -1.463 -0.607
H -2.065 1.409 -1.497
Cl -0.855 3.295 1.480
C 2.150 -2.582 0.700
C -1.485 1.626 -0.605
H -1.604 3.750 -0.687
C -0.399 -0.523 -0.896
H -1.017 -0.672 -1.779
H 0.708 -1.239 1.481
C -0.591 0.730 -0.175
C 1.277 -1.342 0.556
C -1.798 2.944 0.018
H 1.272 -3.154 -0.832
O 1.963 -3.509 -0.242
O 2.940 -2.706 1.593
H -0.006 0.931 0.711
H 1.946 -0.483 0.482

Rotational constants (GHz): 2.554, 0.378, 0.331